**Geometry and vibrations, calculated (isolated molecules, Å, at the energy minimum)**

**N#Cc1ccc(CO/C=C\C2CC2)cc1, C13H13NO**

Frequencies (harmonic, cm-1): 12, 26, 47, 64, 102, 111, 151, 216, 244, 268, 303, 345, 384, 406, 428, 505, 548, 552, 568, 650, 692, 710, 729, 759, 776, 828, 830, 839, 859, 861, 918, 923, 967, 974, 988, 995, 1039, 1050, 1060, 1076, 1127, 1140, 1148, 1195, 1198, 1206, 1218, 1223, 1234, 1266, 1306, 1322, 1337, 1349, 1395, 1442, 1457, 1474, 1498, 1514, 1547, 1614, 1662, 1726, 2281, 3015, 3095, 3145, 3150, 3155, 3177, 3181, 3191, 3201, 3210, 3215, 3232, 3246
Zero-point energy: 142.8 kcal/mol
Entropy at 298.15 K (vibrations below 60 cm^-1 counted as 60): 497.1 J/(mol K)
Rotational constants (GHz): 1.126, 0.278, 0.232

28
C13H13NO
C -1.8381 -1.5779 -0.0522
O 0.1614 -1.3822 -1.2907
C 0.8548 -0.4065 -2.0395
C 1.4571 2.0281 -1.9442
H 1.2860 2.0491 1.9113
H -2.8918 -1.3371 0.0084
H 1.7955 -0.8717 -2.3312
N 2.1707 5.3834 1.4490
C -1.2583 -2.4271 0.9994
H -0.2091 -2.6538 0.8820
H 1.4931 2.0275 -3.0259
H -3.1205 -3.6054 1.2570
H -1.6181 -0.4498 -1.8381
H 0.3007 -0.1660 -2.9526
C -2.1089 -3.5069 1.6214
H -2.5469 -1.5569 2.5837
C 1.1241 0.8584 -1.2621
C 1.0663 0.8695 0.1290
H -1.6245 -4.4349 1.8821
H 0.7961 -0.0328 0.6581
C 1.9477 4.4075 0.8664
C 1.3370 2.0347 0.8326
C 1.7367 3.1956 -1.2519
H -1.0512 -2.3805 3.2165
C -1.1605 -1.0834 -1.0868
C 1.6737 3.1997 0.1429
C -1.7664 -2.2834 2.4145
H 1.9934 4.1027 -1.7789

**S[C@H]1N[C@H]1S, C2H5NS2**

Frequencies (harmonic, cm-1): 110, 145, 244, 279, 404, 414, 675, 717, 839, 879, 902, 977, 1100, 1112, 1174, 1186, 1298, 1336, 1350, 2699, 2699, 3172, 3181, 3491
Zero-point energy: 43.4 kcal/mol
Entropy at 298.15 K (vibrations below 60 cm^-1 counted as 60): 333.5 J/(mol K)
Rotational constants (GHz): 5.053, 2.386, 1.781

10
C2H5NS2
H -1.1447 -0.8494 1.2302
H 0.9491 0.4278 1.5677
N -0.6377 0.9834 0.2303
S 1.9296 0.1327 -0.6392
H 2.4924 1.3108 -0.3468
H -0.6243 1.2220 -0.7573
H -2.1365 -1.5021 -1.1056
C 0.6120 0.2853 0.5513
C -0.6410 -0.4790 0.3494
S -0.7990 -1.5315 -1.0799

**F[C@H]1[C@H](OCOC[C@@H]2CCCCN2)[C@H]1O[C@H]1C[C@H]2NCC[C@H]2CS1, C17H29FN2O3S**

Frequencies (harmonic, cm-1): 13, 16, 22, 33, 46, 57, 73, 76, 96, 130, 147, 153, 179, 190, 207, 222, 241, 271, 280, 307, 323, 330, 334, 356, 371, 384, 392, 446, 452, 469, 477, 492, 550, 579, 582, 624, 659, 662, 684, 754, 761, 785, 798, 821, 835, 851, 855, 868, 880, 897, 905, 925, 939, 945, 969, 976, 979, 983, 993, 1006, 1009, 1026, 1046, 1055, 1058, 1074, 1091, 1096, 1098, 1117, 1122, 1133, 1140, 1150, 1155, 1170, 1171, 1175, 1184, 1193, 1198, 1217, 1223, 1237, 1243, 1245, 1255, 1261, 1283, 1288, 1297, 1303, 1305, 1317, 1318, 1326, 1333, 1340, 1352, 1356, 1371, 1372, 1383, 1383, 1391, 1395, 1398, 1402, 1408, 1431, 1444, 1448, 1460, 1470, 1478, 1490, 1492, 1500, 1501, 1504, 1507, 1520, 1526, 1530, 2898, 2967, 2998, 3003, 3016, 3020, 3023, 3024, 3029, 3034, 3039, 3056, 3058, 3062, 3072, 3073, 3078, 3082, 3085, 3091, 3092, 3102, 3112, 3117, 3133, 3140, 3194, 3476, 3542
Zero-point energy: 290.2 kcal/mol
Entropy at 298.15 K (vibrations below 60 cm^-1 counted as 60): 673.0 J/(mol K)
Rotational constants (GHz): 0.327, 0.113, 0.101

53
C17H29FN2O3S
H -0.6542 -1.6286 4.7164
H 2.8569 2.5431 -1.9638
H 1.5311 -3.7424 -1.4911
H -3.4954 1.6123 2.4592
H 1.1617 -1.6595 -3.3086
H 0.8733 -2.9987 0.0134
H -3.5137 2.2934 4.7480
C 2.0425 2.3591 -2.6712
H 3.3927 0.0219 -2.1086
C -1.1383 -1.9596 -1.2155
C -2.5708 -2.2787 -0.9863
H -1.3846 2.3773 3.4352
H -1.4276 1.6779 1.0178
C 2.5430 -0.0960 -2.7895
H 1.2754 3.1083 -2.4721
H 1.1748 0.8307 -1.4019
C 3.5853 1.3923 -4.3890
C 1.4924 0.9555 -2.4381
C -0.6147 -0.2644 1.3024
H 2.3124 -0.1310 -4.8045
H -1.9612 1.2740 6.1299
H 3.0376 3.4763 -4.2390
O -0.2990 -2.9680 -1.6831
C -1.0994 0.4435 4.2937
S 0.2219 -1.2737 2.5581
H -2.5289 -0.3421 5.7418
C -3.4091 1.2301 4.4956
O -1.8465 -0.8132 0.8699
C -1.6847 -2.0106 0.1932
H 2.7954 -2.2269 -2.9013
C -2.2502 0.6189 5.3103
H 0.6130 0.7929 -3.0729
H 3.9285 1.4445 -5.4219
H -0.1414 0.7813 4.6897
F -3.4878 -1.3432 -1.3478
C -0.9843 -1.0158 3.8781
H 0.1188 1.6321 1.8566
N -2.9862 1.0319 3.1118
H -1.9519 -1.3837 3.5372
O 1.6141 -1.6921 -1.2887
H -0.9489 -0.9575 -1.5860
C 0.9696 -2.9070 -1.0694
H -4.3634 0.7416 4.6823
H -2.9165 -3.2901 -1.1422
N 3.0652 0.0479 -4.1468
H 4.4638 1.5208 -3.7510
H -1.4222 -2.8705 0.8003
C 2.5766 2.4977 -4.0925
C 2.0158 -1.5061 -2.6395
H 1.7475 2.4218 -4.8028
C -0.8587 1.1518 1.7894
C -1.5599 1.3305 3.1301
H 0.0902 -0.2502 0.4647